Vibrations (computed, gas phase, harmonic)

C=C(C)[C@H]1CN=NN1, C5H9N3

Vibrational wavenumbers, cm⁻¹: 74, 134, 199, 227, 278, 379, 452, 528, 575, 636, 735, 777, 844, 879, 930, 936, 966, 993, 1010, 1043, 1058, 1066, 1085, 1195, 1267, 1308, 1326, 1338, 1406, 1424, 1460, 1482, 1495, 1500, 1571, 1701, 3037, 3067, 3098, 3103, 3133, 3135, 3143, 3233, 3581
Zero-point energy: 376 kJ/mol
Entropy at 298.15 K (vibrations below 60 cm^-1 counted as 60): 358.2 J/(mol K)
Rotational constants (GHz): 4.010, 1.635, 1.563

C=C(C)N1CCN=N1, C5H9N3

Vibrational wavenumbers, cm⁻¹: 90, 123, 178, 208, 235, 381, 487, 509, 530, 606, 719, 758, 824, 880, 902, 938, 943, 1009, 1025, 1074, 1102, 1126, 1166, 1196, 1260, 1317, 1359, 1404, 1444, 1451, 1483, 1489, 1500, 1528, 1549, 1692, 3020, 3057, 3069, 3120, 3126, 3145, 3152, 3176, 3268
Zero-point energy: 375 kJ/mol
Entropy at 298.15 K (vibrations below 60 cm^-1 counted as 60): 360.8 J/(mol K)
Rotational constants (GHz): 4.393, 1.680, 1.251

C=C[C@H]1CN=NN1, C4H7N3

Vibrational wavenumbers, cm⁻¹: 97, 122, 300, 331, 396, 554, 644, 688, 825, 856, 880, 949, 952, 991, 1004, 1024, 1038, 1078, 1146, 1237, 1266, 1309, 1315, 1337, 1404, 1469, 1485, 1572, 1692, 3065, 3102, 3141, 3143, 3151, 3240, 3579
Zero-point energy: 301 kJ/mol
Entropy at 298.15 K (vibrations below 60 cm^-1 counted as 60): 332.9 J/(mol K)
Rotational constants (GHz): 6.484, 1.988, 1.774

CC#CN1CCN=N1, C5H7N3

Vibrational wavenumbers, cm⁻¹: 18, 84, 97, 178, 229, 298, 428, 482, 496, 551, 721, 867, 883, 919, 956, 1010, 1054, 1060, 1083, 1109, 1188, 1250, 1318, 1341, 1378, 1426, 1488, 1490, 1497, 1524, 1569, 2338, 3037, 3048, 3070, 3120, 3124, 3142, 3154
Zero-point energy: 311 kJ/mol
Entropy at 298.15 K (vibrations below 60 cm^-1 counted as 60): 375.8 J/(mol K)
Rotational constants (GHz): 7.553, 1.041, 0.941

CC(C)(C)N1CCN=N1, C6H13N3

Vibrational wavenumbers, cm⁻¹: 82, 124, 205, 230, 243, 268, 284, 341, 346, 360, 458, 472, 564, 586, 735, 829, 887, 908, 937, 943, 950, 966, 1012, 1035, 1054, 1079, 1101, 1159, 1192, 1246, 1273, 1287, 1308, 1320, 1364, 1401, 1405, 1428, 1481, 1486, 1492, 1498, 1506, 1510, 1522, 1529, 1550, 3003, 3037, 3040, 3046, 3055, 3112, 3118, 3120, 3125, 3127, 3136, 3145, 3147
Zero-point energy: 509 kJ/mol
Entropy at 298.15 K (vibrations below 60 cm^-1 counted as 60): 388.7 J/(mol K)
Rotational constants (GHz): 2.981, 1.278, 1.129